Calculated dissociation curves (gas phase, molecules kept rigid in the shapes that they have in contact, zero with the same shapes far apart, machine-learned potential, ±0.1 kcal/mol)

**C[C@@H](O)N=O and methyl formate, COC=O, H···O**

distance (Å)  interaction energy (kcal/mol)
1.51          -1.6
1.71          -5.3
1.91          -6.1
2.11          -5.7
2.31          -4.9
2.61          -3.7
2.91          -2.7
3.41          -1.6
3.91          -1.0
4.91          -0.4
5.91          -0.2
7.91          -0.1

**OCC1CCC1 and acetylene, C#C, O···C**

distance (Å)  interaction energy (kcal/mol)
2.82          -1.3
3.02          -3.1
3.22          -3.6
3.42          -3.3
3.62          -2.9
3.92          -2.2
4.22          -1.6
4.72          -1.0
5.22          -0.6
6.22          -0.3
7.22          -0.1
9.22          0.0

**C[P@@H]NC(C)=O and 2-pyridone, O=c1cccc[nH]1, P···H**

distance (Å)  interaction energy (kcal/mol)
2.08          -6.4
2.28          -12.5
2.48          -13.8
2.68          -13.1
2.88          -11.5
3.18          -8.9
3.48          -6.8
3.98          -4.3
4.48          -2.8
5.48          -1.3
6.48          -0.7
8.48          -0.3

**C/C(O)=C/N and toluene, Cc1ccccc1, C···C**

distance (Å)  interaction energy (kcal/mol)
3.08          -2.5
3.28          -5.0
3.48          -5.6
3.68          -5.3
3.88          -4.6
4.18          -3.5
4.48          -2.6
4.98          -1.6
5.48          -0.9
6.48          -0.4
7.48          -0.2
9.48          -0.1

**OCCC(O)O and acetone, CC(C)=O, H···O**

distance (Å)  interaction energy (kcal/mol)
1.47          -3.5
1.67          -8.4
1.87          -9.4
2.07          -8.8
2.27          -7.7
2.57          -5.9
2.87          -4.4
3.37          -2.7
3.87          -1.7
4.87          -0.8
5.87          -0.4
7.87          -0.2

**C[S@@](=O)CC=S and methanethiol, CS, S···S**

distance (Å)  interaction energy (kcal/mol)
3.32          -3.0
3.52          -5.1
3.72          -5.6
3.92          -5.3
4.12          -4.7
4.42          -3.7
4.72          -2.8
5.22          -1.8
5.72          -1.1
6.72          -0.5
7.72          -0.3
9.72          -0.1